**Geometry, calculated (isolated molecules, Å, at the energy minimum)**

19
C7H7NO3S
O 0.080 1.335 -2.356
O 1.970 -0.044 1.048
O -1.689 1.595 -3.690
H 3.584 0.831 0.238
C -1.233 -1.402 1.905
N -0.021 0.056 -0.102
H 0.723 -1.387 2.831
C 2.540 0.708 -0.024
S -2.274 0.259 -1.577
H -3.026 -1.221 0.705
H -1.708 -1.974 2.689
H 0.247 0.894 -1.474
C -1.182 1.178 -2.692
C -1.324 -0.259 -0.179
C 0.671 -0.347 0.955
H 2.059 1.681 -0.112
C 0.108 -1.087 1.998
H 2.451 0.169 -0.965
C -1.977 -0.986 0.802
SMILES: COc1cccc(SC(=O)O)n1

32
C10H18N2OSi
O -3.013 0.022 0.866
C 0.472 -1.927 -0.223
C 0.416 -0.524 -0.208
C 1.452 1.434 -2.336
C 3.303 -0.637 -1.099
H 1.387 -2.427 -0.508
H 1.164 0.735 -3.122
C -4.176 -0.722 1.179
H 0.626 2.122 -2.167
H 3.066 -1.352 -1.888
H 3.398 2.152 0.298
C -1.903 -0.688 0.512
C -1.836 -2.076 0.480
H -1.461 1.429 2.150
H -2.691 -2.682 0.735
C 2.419 1.742 0.555
H 3.589 -1.199 -0.209
N -0.843 1.515 0.228
C -0.780 0.084 0.171
Si 1.877 0.529 -0.760
H 1.719 2.573 0.633
H -4.009 -1.372 2.040
H -1.702 1.836 -0.198
N -0.879 2.029 1.572
H -0.582 -3.766 0.094
H 2.512 1.264 1.532
H 2.310 2.006 -2.694
H 0.066 1.967 1.928
H 4.175 -0.067 -1.424
C -0.637 -2.687 0.115
H -4.498 -1.323 0.328
H -4.942 0.008 1.419
SMILES: COc1cccc([Si](C)(C)C)c1NN

39
C14H18N4O2Si
C -0.902 0.479 0.838
H -1.602 -4.658 0.582
C 1.028 -2.755 0.444
H -0.445 4.767 1.255
C -0.702 4.081 0.456
H -1.879 -1.872 3.060
N 2.039 0.889 -2.176
H -1.352 2.806 -1.601
C -1.299 1.844 -1.114
H 2.494 1.186 1.131
C -1.134 -0.686 0.110
O -0.721 2.791 1.049
H -0.629 0.444 1.885
H -0.132 -1.594 3.143
Si -0.788 -2.348 0.892
O 2.158 -0.979 1.571
N 1.962 -0.839 -0.697
H -1.808 -3.729 -0.901
H 0.053 4.140 -0.328
H -1.662 -1.451 -1.846
H 1.076 -3.203 -0.549
H 2.035 2.551 -3.400
C 2.368 1.468 0.100
H -1.795 0.766 -2.894
H -2.925 -3.499 0.443
H 1.424 -3.456 1.177
N 2.266 3.152 -1.462
C -1.881 -3.680 0.186
C 1.792 -1.475 0.525
C -1.546 0.682 -1.846
N 2.412 2.755 -0.190
H 1.640 -1.319 -1.523
C 2.116 2.207 -2.377
H -0.765 -3.237 3.186
C -0.906 -2.250 2.744
C 2.139 0.511 -0.912
H -1.683 4.338 0.053
C -1.468 -0.567 -1.250
C -0.982 1.741 0.238
SMILES: COc1cccc([Si](C)(C)CC(=O)Nc2cnncn2)c1